## Reaction energies, computed (gas phase, 298.15 K, from a machine-learned potential, ±3 kJ/mol)

reaction: type | reaction enthalpy (kJ/mol)
O=CC1CC(=O)N(SCCl)C1 + Cl ⇌ CSN1CC(C=O)CC1=O + ClCl: reverse of the chlorination of a saturated carbon | 115
CSN1CC(CO)CC1=O ⇌ CSN1CC(C=O)CC1=O + [H][H]: reverse of the hydrogenation of the C=O bond | 77